**Electron affinities of radicals, calculated (isolated molecules, 298.15 K, ±2 kJ/mol)**

radical,anion,electron affinity (kJ/mol)
CC(=O)NCC([NH])CC=O,CC(=O)NCC([NH-])CC=O,180.3
[CH2]C(=O)NCC(N)CC=O,[CH2-]C(=O)NCC(N)CC=O,181.7
CC(=O)NCC(N)[CH]C=O,CC(=O)NCC(N)[CH-]C=O,256.0
[O]N=CC(OC(=O)c1nnns1)Oc1nc(C(F)F)c[nH]1,O=C(OC(C=N[O-])Oc1nc(C(F)F)c[nH]1)c1nnns1,266.7
CC(=O)[N]CC(N)CC=O,CC(=O)[N-]CC(N)CC=O,295.4
O=C(OC(C=NO)OC1=NC(C(F)F)=C[N]1)c1nnns1,O=C(OC(C=NO)Oc1nc(C(F)F)c[n-]1)c1nnns1,352.5